Isomers, calculated (gas phase, 298.15 K)

C6H8ClNO3 (±0.2 kcal/mol):

isomer: enthalpy above the lowest of these (kcal/mol)
- O=C1CC[C@@H](Cl)C[C@H]1[N+](=O)[O-]: 1.5
- O=C1CC[C@@H](Cl)C[C@@H]1[N+](=O)[O-]: 0.0

C6H4F3NOS (±0.5 kcal/mol):

- FC(F)(F)Oc1ccnc(S)c1: 13.4
- NC(=O)c1ccc(C(F)(F)F)s1: 0.7
- CC(=O)c1csc(C(F)(F)F)n1: 13.8
- FC(F)(F)Oc1ncccc1S: 11.6
- CC(=O)c1nc(C(F)(F)F)cs1: 10.3
- NC(=O)c1cscc1C(F)(F)F: 0.0
- C=C(OC(F)(F)F)c1cncs1: 27.8

C5H9NO (±0.3 kcal/mol):

- C[C@@H]1N[C@H]1[C@H]1CO1: 47.1
- C#CCNCCO: 47.7
- C#CC[C@@](C)(N)O: 27.7
- C=NCCC(C)=O: 11.8
- C=C(C)[C@@H](C)N=O: 57.2
- C/C=N/C(=O)CC: 0.0